Geometry of C#Cn1nnc(C[C@H]2C[C@H]3[C@H]4CCC[C@H]4O[C@H]3N2)n1, C13H17N5O, calculated (gas phase, Å, at the energy minimum)

36
C13H17N5O
H -0.04 -4.07 0.05
H 5.48 1.34 -2.35
H -1.53 0.21 -0.36
H -0.79 3.79 -0.21
C -0.73 -1.71 1.34
H 1.67 -2.55 -0.91
C 3.24 1.51 -2.08
N -0.12 1.82 1.68
H 0.74 0.25 2.75
H 0.42 -1.39 -1.35
N 1.90 1.61 -1.92
C 0.04 2.16 -1.25
N 1.31 2.45 -1.07
H -2.92 0.50 0.67
C -1.32 1.98 0.85
H -0.73 -3.56 -1.49
C 4.43 1.42 -2.23
C 0.71 -1.51 0.76
C 0.19 0.44 1.83
C -1.06 2.76 -0.45
C 0.70 -2.15 -0.62
C -1.15 -0.29 1.72
H -1.97 2.78 -1.05
C -0.40 -3.21 -0.52
H -1.71 -0.24 2.65
N 1.04 0.85 -2.61
H -2.23 -3.17 0.70
H -2.03 -1.81 -0.40
N -0.14 1.19 -2.19
C -1.84 0.55 0.63
H -0.67 -2.31 2.25
O 0.94 -0.10 0.72
H 1.45 -1.98 1.41
H -2.06 2.56 1.41
C -1.50 -2.49 0.27
H 0.68 2.37 1.38

Rotational constants (GHz): 0.573, 0.360, 0.283